Geometry, computed (gas phase, Å, at the energy minimum)

20
C8H4BrN3O3S
C 1.975 -1.869 -1.560
C 2.051 0.793 -1.679
H 0.196 -3.034 1.024
H 2.027 1.218 -0.677
H -0.628 0.576 4.782
N -1.310 1.419 -2.600
S -2.726 0.782 0.908
C -1.705 1.012 -0.479
C -0.229 1.231 -1.892
Br 1.912 -3.656 -1.483
C -1.530 0.075 2.002
O -0.611 0.012 4.004
C 2.012 -0.665 -1.608
O -2.326 1.268 -1.627
H 2.946 1.125 -2.197
C -0.307 -2.145 1.318
N -1.441 0.687 3.130
N -0.411 0.978 -0.557
C -0.863 -1.128 1.650
O 0.970 1.321 -2.458

Structure: C#C/C(=N\O)Sc1nc(OCC#CBr)no1

52
C16H29N2O4P
H 1.260 -4.806 -1.493
C -0.381 1.854 1.720
O -1.234 3.686 -0.167
H 1.585 -1.777 -1.478
H -0.823 -4.373 -2.730
C -3.556 -1.311 0.821
C 1.488 0.753 0.468
H 1.080 -3.725 0.809
O -0.666 -0.328 0.856
H -3.093 -0.690 1.588
H -4.043 0.951 -1.147
N 3.101 -2.940 -0.733
H 3.246 1.975 0.212
H -4.611 -1.053 0.733
H -0.074 1.377 2.655
C 0.905 -2.762 0.328
H -2.681 1.307 -0.071
H 2.323 3.999 1.338
C 1.832 3.033 1.454
H 1.837 2.561 -0.651
C -0.271 4.051 0.474
C -0.598 -2.590 0.112
C -2.985 0.762 -0.963
H 1.854 0.279 1.384
H 2.214 2.595 2.379
H -0.301 6.007 -0.366
H 0.697 5.876 1.111
H -1.085 -2.772 1.073
C 1.097 -3.826 -1.936
H -0.372 -0.805 -1.134
O 3.516 -4.075 -0.564
P -2.756 -1.049 -0.811
H 1.747 0.094 -0.361
N -1.048 -3.628 -0.810
H 0.124 3.789 2.509
C -0.396 -3.585 -2.113
C 0.387 5.380 0.193
H -2.429 1.146 -1.818
H -3.493 -2.357 1.118
H -0.411 1.326 -0.356
H -0.558 -2.636 -2.645
C 1.636 -2.757 -1.009
H 1.281 5.216 -0.410
O 3.781 -1.925 -0.657
C -0.021 0.916 0.580
H 1.607 -3.789 -2.900
H 1.282 -1.971 0.973
C 0.314 3.208 1.599
C 2.167 2.108 0.290
C -0.965 -1.138 -0.273
H -1.461 1.984 1.753
H -2.050 -3.568 -0.936

Structure: CC(=O)[C@@H]1CCC[C@@H](O[C@@H]([C@@H]2C[C@@H]([N+](=O)[O-])CCN2)P(C)C)C1

52
C16H29N2O4P
C 1.682 -0.152 -0.638
H -4.057 0.191 2.216
C -1.681 2.509 -1.871
O -3.827 1.065 -0.141
P 3.514 -0.057 -0.325
H -1.254 -4.368 0.935
C -0.706 2.180 0.880
C -0.242 2.093 -1.570
H 5.158 -0.993 -1.828
H 1.950 -2.251 -0.317
H 0.151 1.489 -2.389
H -2.930 1.382 2.923
H 3.613 -0.797 -2.676
H 3.405 2.360 -0.399
H 0.979 -3.638 1.653
C -0.186 1.324 -0.260
O -1.188 -2.024 3.298
H -0.074 3.068 0.954
C 0.693 -1.527 1.247
O 0.032 -3.745 3.794
H -3.339 3.514 -0.931
H -0.608 1.637 1.820
C -3.107 0.702 2.091
H 3.374 1.691 -2.045
N -0.365 -2.886 3.023
C -3.103 1.423 0.766
H 4.896 1.756 -1.132
C -0.412 -3.306 -0.758
H -1.785 -2.688 0.789
C -0.930 -3.359 0.678
H -1.203 -3.590 -1.451
C 1.131 -1.527 -0.219
H -1.711 3.098 -2.788
H 1.529 -1.240 1.887
H -2.443 3.299 1.424
O 1.134 0.932 0.097
H 0.402 2.972 -1.471
C -2.158 2.608 0.624
H -2.314 -0.049 2.113
H -1.777 4.276 -0.651
H 3.861 -2.147 -1.551
H -0.826 0.435 -0.344
C -2.288 3.313 -0.724
H 0.399 -4.028 -0.881
C 4.077 -1.096 -1.735
N 0.100 -1.997 -1.145
H -0.667 -1.337 -1.178
H -0.104 -0.801 1.398
C 3.821 1.597 -1.053
C 0.176 -2.905 1.619
H 1.499 -0.028 -1.711
H -2.288 1.620 -2.043

Structure: CC(=O)[C@@H]1CCC[C@@H](O[C@H]([C@H]2C[C@@H]([N+](=O)[O-])CCN2)P(C)C)C1

17
C4H7NO4Si
H -0.593 -1.871 2.291
Si 0.500 -1.483 1.386
O 0.201 0.567 -2.133
C 0.804 -0.426 -1.286
C -0.744 1.255 -1.466
H 1.408 -0.522 2.033
O 0.805 2.057 0.569
C -0.924 0.643 -0.071
H 1.251 -2.677 0.955
N -0.232 1.522 0.928
H 1.736 -0.015 -0.900
O -0.717 1.578 2.044
C -0.219 -0.705 -0.180
H -0.965 -1.399 -0.576
H 1.010 -1.298 -1.899
H -1.964 0.603 0.228
O -1.357 2.169 -1.922

Structure: O=C1OC[C@@H]([SiH3])[C@H]1[N+](=O)[O-]

21
C5H10N2O4
H -2.939 -0.488 1.289
O 1.274 -0.338 -1.699
H -3.465 1.138 1.124
H 0.184 0.170 -3.389
H 2.157 -0.742 1.828
C -0.396 -0.102 1.569
C 0.271 -0.299 -0.823
O 1.325 1.314 0.614
H 0.582 1.934 0.730
C 0.877 -0.595 -3.051
O -1.205 2.102 1.092
H -0.005 0.085 2.571
H -0.791 -1.114 1.536
C 0.773 0.016 0.593
H 2.514 -0.918 0.246
H 0.400 -1.569 -3.123
N -2.750 0.490 1.405
H 1.791 -0.569 -3.631
C -1.474 0.927 1.308
O -0.888 -0.473 -1.111
N 1.763 -0.969 0.923

Structure: COC(=O)[C@@](N)(O)CC(N)=O

24
C8H14O2
C 1.689 -1.255 0.569
H -1.576 3.228 -1.721
H -2.290 0.914 0.213
C 0.316 0.557 -0.627
C -1.590 1.683 0.547
H -2.146 2.613 0.667
C 0.495 -3.550 0.668
H 1.017 0.625 -1.467
C 1.142 0.162 0.572
C -0.467 1.852 -0.469
H 1.124 -3.894 -0.144
C -1.022 2.294 -1.817
H 0.376 -1.971 2.184
H -1.705 1.541 -2.217
O 1.354 0.903 1.506
O -0.437 -2.524 0.311
H -0.226 2.447 -2.545
H 0.221 2.616 -0.100
H -1.201 1.395 1.522
H -0.348 -0.280 -0.868
H 1.916 -1.580 -0.447
C 0.665 -2.186 1.161
H 0.101 -4.314 1.325
H 2.593 -1.275 1.176

Structure: CC(C)CC(=O)C[C@@H]1CO1